Geometry (calculated, isolated molecules, Å, at the energy minimum)

O=C(O)CC[C@H](O)[C@@H](O)F, C5H9FO4

Rotational constants (GHz): 2.880, 0.615, 0.588

19
C5H9FO4
O 1.22 -0.45 3.30
O 0.63 -1.85 1.65
H -1.40 -0.78 0.34
H -1.10 -1.27 -2.12
O 0.82 1.26 -1.04
H 0.56 1.26 1.50
H 0.90 -0.78 -0.65
H -0.88 0.74 2.34
C 0.59 -0.75 2.14
C -0.82 0.14 0.26
F 0.50 -0.58 -3.11
O -1.34 0.65 -2.64
C -0.15 0.44 1.59
H 1.66 -1.26 3.59
H 1.55 1.13 -1.65
H -0.88 1.48 -2.46
C 0.17 0.00 -0.88
H -1.51 0.95 0.02
C -0.52 -0.35 -2.18

O=C(O)CC[C@H](O)[C@H](O)c1ccco1, C9H12O5

Rotational constants (GHz): 1.301, 0.364, 0.313

26
C9H12O5
H -1.60 -2.45 -0.24
C 0.91 1.52 -1.05
H 2.80 0.15 -3.20
H -0.82 -0.26 -0.75
H -0.78 2.37 1.47
C 0.39 2.13 -2.14
C -0.89 -2.00 0.45
C -1.23 -2.53 1.82
H 1.19 -0.39 0.92
H 0.08 -2.42 0.19
H -1.64 -4.11 2.71
C 1.13 1.63 -3.26
O -1.46 -3.85 1.80
H -0.46 -0.24 2.75
O 1.92 0.68 -1.40
H 1.45 1.99 0.95
C 0.28 0.22 1.01
O -0.52 2.45 0.54
C 2.04 0.76 -2.76
H -1.82 -0.06 0.67
C -0.88 -0.49 0.31
O 0.02 0.51 2.37
H -0.42 2.84 -2.13
H 1.01 1.88 -4.30
C 0.59 1.59 0.40
O -1.29 -1.89 2.84

O=C(O)CC[C@H](O)[C@H](O)c1cccs1, C9H12O4S

Rotational constants (GHz): 1.405, 0.295, 0.289

26
C9H12O4S
H -0.01 0.88 4.82
O 2.09 0.34 -4.08
C -0.08 -0.31 2.95
C -0.48 0.71 3.86
S -2.05 0.90 1.85
C 0.23 0.62 -0.91
H 1.37 -0.76 0.27
H -0.77 0.67 -1.35
H 1.82 -0.06 -4.92
H -2.53 -1.73 0.28
H -2.05 2.25 3.88
C -0.84 -0.32 1.81
C 0.46 -0.76 -0.32
H -0.42 -2.22 0.94
O -0.06 -0.11 -3.67
H 0.26 1.36 -0.10
O -1.85 -1.24 -0.19
C 1.27 0.97 -1.96
C 1.00 0.33 -3.29
O 0.66 -1.74 -1.32
H -0.11 -1.72 -1.89
C -0.68 -1.21 0.61
H 2.28 0.68 -1.64
H 0.73 -1.00 3.13
C -1.53 1.44 3.39
H 1.29 2.04 -2.14

O=C[C@H](O)[C@H](O)CC(F)(F)F, C5H7F3O3

Rotational constants (GHz): 2.345, 0.545, 0.500

18
C5H7F3O3
C 2.40 0.48 -0.02
H -2.41 -1.53 -0.97
H -1.36 -0.83 1.25
F 2.83 -0.65 -0.64
O -3.39 0.22 -0.78
C 1.08 0.27 0.66
O 0.12 -1.55 -0.67
C -0.02 -0.20 -0.28
C -2.48 -0.53 -0.53
H 0.79 1.22 1.11
C -1.37 -0.11 0.42
F 2.33 1.42 -0.97
H -2.44 1.47 0.48
H -0.04 0.46 -1.16
H 0.99 -1.68 -1.06
H 1.22 -0.47 1.45
O -1.60 1.18 0.88
F 3.35 0.83 0.83

O=C[C@H](O)[C@@H](O)CC(F)(F)F, C5H7F3O3

Rotational constants (GHz): 1.899, 0.606, 0.580

18
C5H7F3O3
O -0.59 -1.03 -1.97
C -1.24 -0.46 -0.87
C -0.34 0.60 -0.23
H 0.72 -0.58 1.24
H -0.64 1.91 1.19
O -1.14 1.20 0.78
C 1.99 1.01 0.65
O -1.41 -2.69 -0.10
H -0.63 -1.98 -1.84
H -2.15 0.06 -1.18
F 3.06 0.46 1.21
F 1.53 1.94 1.51
H -0.08 1.32 -1.01
C 0.94 -0.02 0.33
H -2.14 -1.19 1.03
H 1.36 -0.70 -0.41
C -1.64 -1.52 0.12
F 2.39 1.66 -0.44

O=C[C@H](O)[C@@H](O)CC1CCC1, C8H14O3

Rotational constants (GHz): 2.365, 0.520, 0.505

25
C8H14O3
C 0.49 -1.31 -0.09
H -0.85 1.18 -0.49
H 0.25 -1.42 0.97
H -1.40 -3.27 0.47
H -1.22 3.23 1.25
O 1.48 -2.29 -0.37
H 0.20 3.38 2.30
H -1.22 0.83 1.95
C -0.29 1.28 1.61
H 1.63 -2.27 -1.32
H 1.24 0.20 -1.41
C -0.76 -1.63 -0.90
H 0.42 3.30 -0.64
C 0.07 1.18 0.11
H -1.57 -0.94 -0.60
C -1.24 -3.03 -0.59
H 1.96 0.19 0.20
C 0.60 2.63 0.20
O -1.44 -3.83 -1.46
H 1.67 2.63 0.42
C -0.24 2.82 1.48
O -0.49 -1.51 -2.27
H 0.53 0.91 2.22
H -0.82 -2.32 -2.68
C 1.01 0.09 -0.34